Conformers (computed, isolated molecules, atoms numbered as in the SMILES, hydrogens last, ±0.4 kJ/mol):

**C#C/C=N\CC(F)(F)F**

{"conformer": "1", "shape": "C3-N4-C5-C6 152°; N4-C5-C6-F7 180°", "energy_above_the_lowest_kj_per_mol": 0.00}
{"conformer": "2", "shape": "C3-N4-C5-C6 180°; N4-C5-C6-F7 61°", "energy_above_the_lowest_kj_per_mol": 0.02}

**C#C/C=N\CCC#N**

{"conformer": "1", "shape": "C3-N4-C5-C6 -118°; N4-C5-C6-C7 66°", "energy_above_the_lowest_kj_per_mol": 0.00}
{"conformer": "2", "shape": "C3-N4-C5-C6 114°; N4-C5-C6-C7 -66°", "energy_above_the_lowest_kj_per_mol": 0.03}
{"conformer": "3", "shape": "C3-N4-C5-C6 139°; N4-C5-C6-C7 178°", "energy_above_the_lowest_kj_per_mol": 0.33}
{"conformer": "4", "shape": "C3-N4-C5-C6 -180°; N4-C5-C6-C7 -180°", "energy_above_the_lowest_kj_per_mol": 0.56}

**C#C/C=N\CCCl**

{"conformer": "1", "shape": "C3-N4-C5-C6 -120°; N4-C5-C6-Cl7 70°", "energy_above_the_lowest_kj_per_mol": 0.00}
{"conformer": "2", "shape": "C3-N4-C5-C6 140°; N4-C5-C6-Cl7 177°", "energy_above_the_lowest_kj_per_mol": 0.90}
{"conformer": "3", "shape": "C3-N4-C5-C6 180°; N4-C5-C6-Cl7 -180°", "energy_above_the_lowest_kj_per_mol": 1.08}

**C#C/C=N\CCO**

{"conformer": "1", "shape": "C3-N4-C5-C6 149°; N4-C5-C6-O7 57°; C5-C6-O7-H14 -48°; hydrogen bond O7-H···N4 2.29 Å", "energy_above_the_lowest_kj_per_mol": 0.00}
{"conformer": "2", "shape": "C3-N4-C5-C6 -117°; N4-C5-C6-O7 70°; C5-C6-O7-H14 -167°", "energy_above_the_lowest_kj_per_mol": 9.85}
{"conformer": "3", "shape": "C3-N4-C5-C6 -180°; N4-C5-C6-O7 -180°; C5-C6-O7-H14 -180°", "energy_above_the_lowest_kj_per_mol": 11.00}
{"conformer": "4", "shape": "C3-N4-C5-C6 178°; N4-C5-C6-O7 -179°; C5-C6-O7-H14 -69°", "energy_above_the_lowest_kj_per_mol": 12.18}

**C#C/C=N/CCOC**

{"conformer": "1", "shape": "C3-N4-C5-C6 109°; N4-C5-C6-O7 -71°; C5-C6-O7-C8 175°", "energy_above_the_lowest_kj_per_mol": 0.00}
{"conformer": "2", "shape": "C3-N4-C5-C6 -113°; N4-C5-C6-O7 66°; C5-C6-O7-C8 -104°", "energy_above_the_lowest_kj_per_mol": 4.23}
{"conformer": "3", "shape": "C3-N4-C5-C6 108°; N4-C5-C6-O7 -67°; C5-C6-O7-C8 -79°", "energy_above_the_lowest_kj_per_mol": 6.52}
{"conformer": "4", "shape": "C3-N4-C5-C6 -120°; N4-C5-C6-O7 -180°; C5-C6-O7-C8 78°", "energy_above_the_lowest_kj_per_mol": 7.96}
{"conformer": "5", "shape": "C3-N4-C5-C6 180°; N4-C5-C6-O7 180°; C5-C6-O7-C8 179°", "energy_above_the_lowest_kj_per_mol": 9.01}

**C#C/C=N\CCOC**

{"conformer": "1", "shape": "C3-N4-C5-C6 116°; N4-C5-C6-O7 -69°; C5-C6-O7-C8 176°", "energy_above_the_lowest_kj_per_mol": 0.00}
{"conformer": "2", "shape": "C3-N4-C5-C6 -124°; N4-C5-C6-O7 70°; C5-C6-O7-C8 -177°", "energy_above_the_lowest_kj_per_mol": 0.10}
{"conformer": "3", "shape": "C3-N4-C5-C6 137°; N4-C5-C6-O7 177°; C5-C6-O7-C8 -180°", "energy_above_the_lowest_kj_per_mol": 1.43}
{"conformer": "4", "shape": "C3-N4-C5-C6 180°; N4-C5-C6-O7 180°; C5-C6-O7-C8 -179°", "energy_above_the_lowest_kj_per_mol": 1.76}
{"conformer": "5", "shape": "C3-N4-C5-C6 99°; N4-C5-C6-O7 175°; C5-C6-O7-C8 78°", "energy_above_the_lowest_kj_per_mol": 5.80}